**Enthalpies of isomers (computed, gas phase, 298.15 K)**

C10H11N3O2S (±0.7 kcal/mol):

isomer: ΔH relative to the lowest isomer listed (kcal/mol)
CCc1nncn1Cc1cc(C(=O)O)cs1: 0.0
CCO/C(=C/Oc1nncs1)c1cc[nH]c1: 52.6
NS(=O)(=O)[C@H]1CC[C@H]1C#Cc1cccnn1: 78.1

C12H24SSi (±0.2 kcal/mol):

C[Si](C)(C)[C@H]1SCC[C@H]2CCCC[C@@H]21: 0.0
C[Si](C)(C)[C@H]1SCC[C@H]2CCCC[C@H]21: 0.9
C[Si](C)(C)[C@H]1SCC[C@@H]2CCCC[C@@H]21: 2.3
C[Si](C)(C)[C@H]1SCC[C@@H]2CCCC[C@H]21: 2.3

C5H11NO2 (±0.4 kcal/mol):

CCNC(=O)OCC: 0.0
CC(=O)N[C@H](C)CO: 4.0
COC/N=C(\C)OC: 39.6
CO/C=C/[C@H](O)CN: 42.2
COC[C@H](N)[C@@H]1CO1: 57.9
CC(C)C[C@H](O)N=O: 62.4

C4H6NO4P (±0.5 kcal/mol):

Nc1ccc(P(=O)(O)O)o1: 0.0
CP(C)C(=O)C(=O)[N+](=O)[O-]: 142.2

C2H5BN4O2 (±0.4 kcal/mol):

OB(O)Nc1c[nH]nn1: 0.0
Cc1nnn(B(O)O)n1: 15.4

C7H10O3S (±0.2 kcal/mol):

C#C[C@H]1C[C@H](S(C)(=O)=O)CO1: 0.0
C#C[C@H]1C[C@@H](S(C)(=O)=O)CO1: 0.1

C16H20O2 (±0.3 kcal/mol):

C=C[C@H](CC(=O)O)C[C@@H](C=C)c1ccc(C)cc1: 0.0
C=C[C@H](CC(=O)O)C[C@H](C=C)c1ccc(C)cc1: 1.4

C15H23FN3O2P (±0.3 kcal/mol):

CP(C)[C@H](CO)c1cccc(/N=N/[C@H]2CO[C@H](F)C[C@@H]2N)c1: 0.0
CP(C)[C@H](CO)c1cccc(/N=N/[C@@H]2CO[C@H](F)C[C@@H]2N)c1: 1.0